Conformers, computed (gas phase, atoms numbered as in the SMILES, hydrogens last, ±0.4 kJ/mol):

CO[C@H](COc1ccncn1)P(C)C:

| conformer | shape | relative energy (kJ/mol) |
| --- | --- | --- |
| 1 | C1-O2-C3-C4 -102°; O2-C3-C4-O5 66°; C3-C4-O5-C6 -177°; C4-O5-C6-C7 179°; O2-C3-P12-C13 -53° | 0.0 |
| 2 | C1-O2-C3-C4 -154°; O2-C3-C4-O5 71°; C3-C4-O5-C6 80°; C4-O5-C6-C7 -179°; O2-C3-P12-C13 83° | 2.2 |
| 3 | C1-O2-C3-C4 -73°; O2-C3-C4-O5 -66°; C3-C4-O5-C6 178°; C4-O5-C6-C7 -179°; O2-C3-P12-C13 -60° | 2.2 |
| 4 | C1-O2-C3-C4 -88°; O2-C3-C4-O5 169°; C3-C4-O5-C6 -80°; C4-O5-C6-C7 178°; O2-C3-P12-C13 -56° | 2.2 |
| 5 | C1-O2-C3-C4 -154°; O2-C3-C4-O5 72°; C3-C4-O5-C6 -179°; C4-O5-C6-C7 178°; O2-C3-P12-C13 83° | 4.3 |

O=C(CCC(=O)c1cccs1)c1ccccc1:

| conformer | shape | relative energy (kJ/mol) |
| --- | --- | --- |
| 1 | O1-C2-C3-C4 -7°; C2-C3-C4-C5 -70°; C3-C4-C5-O6 -15°; C4-C5-C7-C8 -4°; O1-C2-C12-C13 -177° | 0.0 |
| 2 | O1-C2-C3-C4 1°; C2-C3-C4-C5 -179°; C3-C4-C5-O6 0°; C4-C5-C7-C8 0°; O1-C2-C12-C13 -1° | 0.6 |
| 3 | O1-C2-C3-C4 37°; C2-C3-C4-C5 70°; C3-C4-C5-O6 2°; C4-C5-C7-C8 2°; O1-C2-C12-C13 -155° | 3.2 |
| 4 | O1-C2-C3-C4 1°; C2-C3-C4-C5 180°; C3-C4-C5-O6 0°; C4-C5-C7-C8 -180°; O1-C2-C12-C13 -1° | 4.4 |

O=C(CS)Nc1cccc(Br)c1:

| conformer | shape | relative energy (kJ/mol) |
| --- | --- | --- |
| 1 | O1-C2-C3-S4 164°; C2-C3-S4-H15 -72°; O1-C2-N5-C6 0°; C2-N5-C6-C7 1° | 0.0 |
| 2 | O1-C2-C3-S4 164°; C2-C3-S4-H15 -71°; O1-C2-N5-C6 1°; C2-N5-C6-C7 -179° | 0.4 |
| 3 | O1-C2-C3-S4 -89°; C2-C3-S4-H15 -67°; O1-C2-N5-C6 4°; C2-N5-C6-C7 -1° | 14.4 |

C=C[C@]1(S(N)(=O)=O)CC[C@H](N(C)[C@@]23CCC[C@H]2CCO3)C1:

| conformer | shape | relative energy (kJ/mol) |
| --- | --- | --- |
| 1 | C1-C2-C3-S4 -100°; C2-C3-S4-N5 -60°; C3-S4-N5-H25 115°; C9-C10-N11-C12 -40°; C10-N11-C13-C14 74° | 0.0 |
| 2 | C1-C2-C3-S4 84°; C2-C3-S4-N5 51°; C3-S4-N5-H25 128°; C9-C10-N11-C12 -40°; C10-N11-C13-C14 74° | 0.3 |
| 3 | C1-C2-C3-S4 123°; C2-C3-S4-N5 171°; C3-S4-N5-H25 118°; C9-C10-N11-C12 -41°; C10-N11-C13-C14 75° | 1.6 |
| 4 | C1-C2-C3-S4 -112°; C2-C3-S4-N5 -179°; C3-S4-N5-H25 115°; C9-C10-N11-C12 -41°; C10-N11-C13-C14 75° | 2.3 |
| 5 | C1-C2-C3-S4 -99°; C2-C3-S4-N5 -49°; C3-S4-N5-H25 -131°; C9-C10-N11-C12 -74°; C10-N11-C13-C14 174° | 8.3 |

C=C[C@]1(S(N)(=O)=O)CC[C@H](N(C)[C@@]23CCC[C@@H]2CCO3)C1:

| conformer | shape | relative energy (kJ/mol) |
| --- | --- | --- |
| 1 | C1-C2-C3-S4 -108°; C2-C3-S4-N5 63°; C3-S4-N5-H25 132°; C9-C10-N11-C12 -72°; C10-N11-C13-C14 -176° | 0.0 |
| 2 | C1-C2-C3-S4 116°; C2-C3-S4-N5 -70°; C3-S4-N5-H25 105°; C9-C10-N11-C12 -46°; C10-N11-C13-C14 52° | 5.7 |
| 3 | C1-C2-C3-S4 -87°; C2-C3-S4-N5 -45°; C3-S4-N5-H25 -70°; C9-C10-N11-C12 -73°; C10-N11-C13-C14 -175° | 8.8 |
| 4 | C1-C2-C3-S4 -110°; C2-C3-S4-N5 63°; C3-S4-N5-H25 132°; C9-C10-N11-C12 95°; C10-N11-C13-C14 75° | 13.5 |
| 5 | C1-C2-C3-S4 -107°; C2-C3-S4-N5 -162°; C3-S4-N5-H25 112°; C9-C10-N11-C12 -72°; C10-N11-C13-C14 -174° | 13.6 |

SN1CC[C@H](Cc2ccccc2)C1:

| conformer | shape | relative energy (kJ/mol) |
| --- | --- | --- |
| 1 | H14-S1-N2-C3 -62°; C4-C5-C6-C7 178°; C5-C6-C7-C8 -74° | 0.0 |
| 2 | H14-S1-N2-C3 62°; C4-C5-C6-C7 -178°; C5-C6-C7-C8 -75° | 1.0 |
| 3 | H14-S1-N2-C3 -63°; C4-C5-C6-C7 60°; C5-C6-C7-C8 -110° | 1.3 |
| 4 | H14-S1-N2-C3 62°; C4-C5-C6-C7 65°; C5-C6-C7-C8 -105° | 1.8 |
| 5 | H14-S1-N2-C3 62°; C4-C5-C6-C7 -62°; C5-C6-C7-C8 -87° | 5.0 |